**Effects of one substituent (computed, isolated molecules, 298.15 K, ±0.019 eV)**

**Bond dissociation enthalpy**

| substituent | molecule | product | bond dissociation enthalpy (eV) |
| --- | --- | --- | --- |
| trifluoromethoxy | COCC(COC(F)(F)F)OC(C)=O | COC[CH]COC(F)(F)F + CC([O])=O | 3.907 |
| 4-pyridyl | COCC(Cc1ccncc1)OC(C)=O | COC[CH]Cc1ccncc1 + CC([O])=O | 3.915 |
| trimethylsilyl | COCC(C[Si](C)(C)C)OC(C)=O | COC[CH]C[Si](C)(C)C + CC([O])=O | 3.829 |
| phenoxy | COCC(COc1ccccc1)OC(C)=O | COC[CH]COc1ccccc1 + CC([O])=O | 3.892 |
| methyl | CCC(COC)OC(C)=O | CC[CH]COC + CC([O])=O | 3.923 |
| H | COCC(C)OC(C)=O | C[CH]COC + CC([O])=O | 3.904 |
| bromo | COCC(CBr)OC(C)=O | COC[CH]CBr + CC([O])=O | 3.741 |
| 4-chlorophenyl | COCC(Cc1ccc(Cl)cc1)OC(C)=O | COC[CH]Cc1ccc(Cl)cc1 + CC([O])=O | 3.922 |

| substituent | molecule | product | bond dissociation enthalpy (eV) |
| --- | --- | --- | --- |
| formyl | NC(CF)CC=O | N[CH]CF + [CH2]C=O | 3.267 |
| ethyl | CCCC(N)CF | [CH2]CC + N[CH]CF | 3.534 |
| mercapto | NC(CF)CS | N[CH]CF + [CH2]S | 3.301 |
| carboxy | NC(CF)CC(=O)O | N[CH]CF + [CH2]C(=O)O | 3.432 |
| ethynyl | C#CCC(N)CF | C#C[CH2] + N[CH]CF | 3.091 |
| isopropyl | CC(C)CC(N)CF | [CH2]C(C)C + N[CH]CF | 3.536 |
| hydroxymethyl | NC(CF)CCO | N[CH]CF + [CH2]CO | 3.661 |
| hydroxy | NC(CO)CF | N[CH]CF + [CH2]O | 3.498 |
| chloro | NC(CF)CCl | N[CH]CF + [CH2]Cl | 3.499 |
| trifluoromethyl | NC(CF)CC(F)(F)F | N[CH]CF + [CH2]C(F)(F)F | 3.635 |
| acetyl | CC(=O)CC(N)CF | [CH2]C(C)=O + N[CH]CF | 3.357 |
| cyclopropyl | NC(CF)CC1CC1 | N[CH]CF + [CH2]C1CC1 | 3.426 |
| dimethylamino | CN(C)CC(N)CF | [CH2]N(C)C + N[CH]CF | 3.199 |
| bromo | NC(CF)CBr | N[CH]CF + [CH2]Br | 3.554 |
| benzyl | NC(CF)CCc1ccccc1 | N[CH]CF + [CH2]Cc1ccccc1 | 3.572 |
| acetamido | CC(=O)NCC(N)CF | [CH2]NC(C)=O + N[CH]CF | 3.338 |
| nitro | NC(CF)C[N+](=O)[O-] | N[CH]CF + [CH2][N+](=O)[O-] | 3.558 |
| H | CC(N)CF | [CH3] + N[CH]CF | 3.576 |
| methylthio | CSCC(N)CF | [CH2]SC + N[CH]CF | 3.239 |
| acetoxy | CC(=O)OCC(N)CF | [CH2]OC(C)=O + N[CH]CF | 3.532 |
| methoxycarbonyl | COC(=O)CC(N)CF | [CH2]C(=O)OC + N[CH]CF | 3.439 |
| methoxy | COCC(N)CF | [CH2]OC + N[CH]CF | 3.435 |
| phenyl | NC(CF)Cc1ccccc1 | N[CH]CF + [CH2]c1ccccc1 | 3.068 |
| tert-butyl | CC(C)(C)CC(N)CF | [CH2]C(C)(C)C + N[CH]CF | 3.469 |
| vinyl | C=CCC(N)CF | [CH2]C=C + N[CH]CF | 2.920 |
| methylsulfonyl | CS(=O)(=O)CC(N)CF | [CH2]S(C)(=O)=O + N[CH]CF | 3.661 |
| methyl | CCC(N)CF | [CH2]C + N[CH]CF | 3.519 |
| fluoro | NC(CF)CF | N[CH]CF + [CH2]F | 3.624 |
| carbamoyl | NC(=O)CC(N)CF | [CH2]C(N)=O + N[CH]CF | 3.492 |
| cyano | N#CCC(N)CF | [CH2]C#N + N[CH]CF | 3.255 |
| amino | NCC(N)CF | [CH2]N + N[CH]CF | 3.267 |
| aminomethyl | NCCC(N)CF | [CH2]CN + N[CH]CF | 3.564 |

**Exchange of chlorine for hydroxyl with O**

| substituent | molecule | product | reaction enthalpy (eV) |
| --- | --- | --- | --- |
| H | NCCCCCl | NCCCCO + Cl | 0.162 |
| isopropenyl | C=C(C)C(Cl)CCCN | C=C(C)C(O)CCCN + Cl | 0.109 |
| methyl | CC(Cl)CCCN | CC(O)CCCN + Cl | 0.140 |
| acetyl | CC(=O)C(Cl)CCCN | CC(=O)C(O)CCCN + Cl | 0.077 |
| phenyl | NCCCC(Cl)c1ccccc1 | NCCCC(O)c1ccccc1 + Cl | 0.203 |
| 2-furyl | NCCCC(Cl)c1ccco1 | NCCCC(O)c1ccco1 + Cl | 0.217 |
| propynyl | CC#CC(Cl)CCCN | CC#CC(O)CCCN + Cl | 0.186 |